**Deprotonation enthalpies, computed (gas phase, 298.15 K, machine-learned potential, ±2 kJ/mol)**

CC1CCC(NC(=O)Nc2ccccc2)CC1S(N)(=O)=O

| ion formed | atom | deprotonation enthalpy (kJ/mol) |
| --- | --- | --- |
| CC1CCC(NC(=O)Nc2ccccc2)CC1S([NH-])(=O)=O | N | 1395 |
| CC1CCC(NC(=O)[N-]c2ccccc2)CC1S(N)(=O)=O | N | 1423 |
| CC1CCC([N-]C(=O)Nc2ccccc2)CC1S(N)(=O)=O | N | 1425 |
| CC1CCC(NC(=O)Nc2ccccc2)C[C-]1S(N)(=O)=O | C | 1499 |

CC1CCC(NO)C([N+](=O)[O-])CC1

| ion formed | atom | deprotonation enthalpy (kJ/mol) |
| --- | --- | --- |
| CC1CC[C-]([N+](=O)[O-])C(NO)CC1 | C | 1446 |
| CC1CCC(N[O-])C([N+](=O)[O-])CC1 | O | 1514 |
| CC1CCC([N-]O)C([N+](=O)[O-])CC1 | N | 1543 |

CC1CCC(O)NC1S(C)(=O)=O

| ion formed | atom | deprotonation enthalpy (kJ/mol) |
| --- | --- | --- |
| CC1CCC([O-])NC1S(C)(=O)=O | O | 1490 |
| [CH2-]S(=O)(=O)C1NC(O)CCC1C | C | 1517 |
| CC1CCC(O)N[C-]1S(C)(=O)=O | C | 1543 |